**Acidities (computed, gas phase, 298.15 K, ±0.02 eV)**

**Nc1cccc2cc3c(CO)nnc(Cl)c3nc12**

ion formed: atom; deprotonation enthalpy (eV)
[NH-]c1cccc2cc3c(CO)nnc(Cl)c3nc12: N; 14.809
Nc1cccc2cc3c(C[O-])nnc(Cl)c3nc12: O; 15.455

**Nc1ccccc1C(=O)OC=NO**

Nc1ccccc1C(=O)OC=N[O-]: O; 15.073
[NH-]c1ccccc1C(=O)OC=NO: N; 15.205

**Nc1ccccc1CCCc1cnsn1**

[NH-]c1ccccc1CCCc1cnsn1: N; 15.530

**Nc1ccccc1NC(=O)C1(C(F)(F)F)CCSC1**

Nc1ccccc1[N-]C(=O)C1(C(F)(F)F)CCSC1: N; 14.450
[NH-]c1ccccc1NC(=O)C1(C(F)(F)F)CCSC1: N; 15.046

**Nc1ccccc1S(=O)(=O)c1ccc2nnncc2c1**

[NH-]c1ccccc1S(=O)(=O)c1ccc2nnncc2c1: N; 14.801

**Nc1cccn1C=O**

[NH-]c1cccn1C=O: N; 15.407

**Nc1cccnc1NC(=O)Nc1cccc2cccnc12**

Nc1cccnc1[N-]C(=O)Nc1cccc2cccnc12: N; 14.820
Nc1cccnc1NC(=O)[N-]c1cccc2cccnc12: N; 14.992
[NH-]c1cccnc1NC(=O)Nc1cccc2cccnc12: N; 14.993

**Nc1ccnc(NO)n1**

[NH-]c1ccnc(NO)n1: N; 15.025
Nc1ccnc([N-]O)n1: N; 15.133
Nc1ccnc(N[O-])n1: O; 15.576

**Nc1ccnc2cc(B(O)O)ncc12**

[NH-]c1ccnc2cc(B(O)O)ncc12: N; 14.816
Nc1ccnc2cc(B([O-])O)ncc12: O; 15.585

**Nc1ccnn1B(O)O**

Nc1ccnn1B([O-])O: O; 14.861
[NH-]c1ccnn1B(O)O: N; 15.681

**Nc1ccnnc1**

[NH-]c1ccnnc1: N; 15.180

**Nc1ccnnc1Br**

[NH-]c1ccnnc1Br: N; 14.857